# Calculated proton affinities (gas phase, 298.15 K, ±0.02 eV)

## CCOc1cc(Oc2cnnc(NC(C)=O)n2)c2ccccc2c1

ion formed: atom | proton affinity (eV)
- CCOc1cc(Oc2cn[nH+]c(NC(C)=O)n2)c2ccccc2c1: N | 10.051
- CCOc1cc(Oc2cnnc(NC(C)=[OH+])n2)c2ccccc2c1: O | 9.656
- CCOc1cc(Oc2cnnc(NC(C)=O)[nH+]2)c2ccccc2c1: N | 9.528
- CCOc1cc(Oc2c[nH+]nc(NC(C)=O)n2)c2ccccc2c1: N | 9.409
- CC[OH+]c1cc(Oc2cnnc(NC(C)=O)n2)c2ccccc2c1: O | 8.903
- CCOc1cc([OH+]c2cnnc(NC(C)=O)n2)c2ccccc2c1: O | 7.755

## OCc1nc2ccc(Cc3ccccc3)cc2[nH]1

- OCc1[nH]c2cc(Cc3ccccc3)ccc2[nH+]1: N | 10.161

## CC(C)OC(=O)C[N+](=O)[O-]

- CC(C)OC(=[OH+])C[N+](=O)[O-]: O | 8.521

## O=C(O)c1ccnc(Cc2ccccc2)c1

- O=C(O)c1cc[nH+]c(Cc2ccccc2)c1: N | 9.879
- OC(=[OH+])c1ccnc(Cc2ccccc2)c1: O | 8.414

## COC(=O)CNCCN

- COC(=O)CNCC[NH3+]: N | 10.233
- COC(=O)C[NH2+]CCN: N | 10.101

## C=CC=NOC(C)=O

- C=CC=[NH+]OC(C)=O: N | 9.190
- C=CC=N[OH+]C(C)=O: O | 7.827